Computed positions (Å), relaxed molecules. Atoms in the order of the SMILES, hydrogens last

**CSC[C@@](N)(O)CN**

C1: at (0.033, -2.145, -1.973)
S2: at (-1.356, -1.013, -1.769)
C3: at (-0.579, 0.355, -0.889)
C4: at (-0.342, 0.138, 0.609)
N5: at (-1.585, -0.191, 1.238)
O6: at (0.622, -0.889, 0.816)
C7: at (0.196, 1.425, 1.243)
N8: at (1.572, 1.660, 0.805)
H9: at (0.358, -2.539, -1.017)
H10: at (-0.323, -2.949, -2.613)
H11: at (0.859, -1.639, -2.468)
H12: at (-1.256, 1.199, -1.020)
H13: at (0.368, 0.588, -1.380)
H14: at (-2.019, -0.958, 0.737)
H15: at (-1.409, -0.503, 2.185)
H16: at (1.479, -0.441, 0.755)
H17: at (0.203, 1.272, 2.323)
H18: at (-0.491, 2.245, 1.024)
H19: at (1.595, 2.156, -0.075)
H20: at (2.071, 2.228, 1.473)

Bonds of each atom but hydrogen, with their lengths:
C1: S2 1.803, H9 1.084, H10 1.088, H11 1.088
S2: C1 1.803, C3 1.803
C3: S2 1.803, C4 1.532, H12 1.090, H13 1.092
C4: C3 1.532, N5 1.431, O6 1.424, C7 1.532
N5: C4 1.431, H14 1.014, H15 1.012
O6: C4 1.424, H16 0.969
C7: C4 1.532, N8 1.463, H17 1.091, H18 1.092
N8: C7 1.463, H19 1.010, H20 1.009

**Cc1ccc(/C=C\C(F)F)cc1**

C1: at (0.747, 0.810, 3.460)
C2: at (0.612, 0.332, 2.043)
C3: at (0.384, 1.222, 0.997)
C4: at (0.248, 0.773, -0.313)
C5: at (0.330, -0.589, -0.611)
C6: at (0.186, -1.112, -1.976)
C7: at (-0.659, -0.681, -2.921)
C8: at (-1.682, 0.379, -2.725)
F9: at (-1.247, 1.580, -3.218)
F10: at (-2.799, 0.060, -3.433)
C11: at (0.591, -1.479, 0.436)
C12: at (0.719, -1.027, 1.739)
H13: at (1.641, 0.400, 3.927)
H14: at (-0.109, 0.496, 4.059)
H15: at (0.807, 1.895, 3.504)
H16: at (0.325, 2.282, 1.203)
H17: at (0.114, 1.492, -1.111)
H18: at (0.827, -1.948, -2.228)
H19: at (-0.662, -1.140, -3.901)
H20: at (-1.971, 0.531, -1.688)
H21: at (0.683, -2.537, 0.222)
H22: at (0.913, -1.736, 2.534)

Bonds of each atom but hydrogen, with their lengths:
C1: C2 1.502, H13 1.089, H14 1.091, H15 1.088
C2: C1 1.502, C3 1.392, C12 1.397
C3: C2 1.392, C4 1.391, H16 1.081
C4: C3 1.391, C5 1.397, H17 1.082
C5: C4 1.397, C6 1.469, C11 1.399
C6: C5 1.469, C7 1.339, H18 1.083
C7: C6 1.339, C8 1.486, H19 1.082
C8: C7 1.486, F9 1.369, F10 1.360, H20 1.087
F9: C8 1.369
F10: C8 1.360
C11: C5 1.399, C12 1.385, H21 1.083
C12: C2 1.397, C11 1.385, H22 1.083

Double bond: C6=C7
Aromatic bonds: C2:C3, C2:C12, C3:C4, C4:C5, C5:C11, C11:C12

C6=C7 Z: C5 and C8 on the same side

**CO/C(CC(F)F)=N\CC(C)C**

C1: at (-1.765, 2.163, 1.852)
O2: at (-1.264, 1.339, 0.802)
C3: at (0.062, 1.064, 0.723)
C4: at (1.018, 1.590, 1.763)
C5: at (1.340, 0.514, 2.769)
F6: at (2.231, 0.986, 3.678)
F7: at (0.218, 0.168, 3.462)
N8: at (0.520, 0.329, -0.199)
C9: at (-0.424, -0.210, -1.169)
C10: at (0.274, -1.159, -2.132)
C11: at (0.827, -2.368, -1.392)
C12: at (-0.687, -1.584, -3.232)
H13: at (-2.842, 2.168, 1.722)
H14: at (-1.391, 3.182, 1.762)
H15: at (-1.518, 1.755, 2.828)
H16: at (1.942, 1.853, 1.255)
H17: at (0.651, 2.461, 2.299)
H18: at (1.747, -0.386, 2.314)
H19: at (-0.888, 0.611, -1.723)
H20: at (-1.236, -0.739, -0.659)
H21: at (1.110, -0.612, -2.580)
H22: at (0.011, -2.947, -0.954)
H23: at (1.495, -2.059, -0.589)
H24: at (1.378, -3.024, -2.066)
H25: at (-1.063, -0.724, -3.788)
H26: at (-0.202, -2.257, -3.939)
H27: at (-1.545, -2.111, -2.808)

Bonds of each atom but hydrogen, with their lengths:
C1: O2 1.426, H13 1.085, H14 1.089, H15 1.086
O2: C1 1.426, C3 1.357
C3: O2 1.357, C4 1.507, N8 1.265
C4: C3 1.507, C5 1.508, H16 1.087, H17 1.087
C5: C4 1.508, F6 1.358, F7 1.363, H18 1.088
F6: C5 1.358
F7: C5 1.363
N8: C3 1.265, C9 1.457
C9: N8 1.457, C10 1.522, H19 1.094, H20 1.095
C10: C9 1.522, C11 1.522, C12 1.521, H21 1.095
C11: C10 1.522, H22 1.092, H23 1.089, H24 1.090
C12: C10 1.521, H25 1.091, H26 1.090, H27 1.093

Double bond: C3=N8

C3=N8 Z: O2 and C9 on the same side

**COC[C@@H]1CCC=C1C(C)(C)C**

C1: at (1.119, -3.727, 1.165)
O2: at (0.820, -2.411, 1.561)
C3: at (0.320, -1.647, 0.482)
C4: at (0.002, -0.248, 0.989)
C5: at (-1.197, -0.295, 1.950)
C6: at (-2.420, -0.136, 1.032)
C7: at (-1.853, 0.658, -0.114)
C8: at (-0.513, 0.649, -0.129)
C9: at (0.386, 1.452, -1.042)
C10: at (-0.419, 2.125, -2.151)
C11: at (1.472, 0.586, -1.683)
C12: at (1.069, 2.543, -0.205)
H13: at (1.886, -3.741, 0.384)
H14: at (0.228, -4.239, 0.786)
H15: at (1.489, -4.255, 2.039)
H16: at (-0.593, -2.112, 0.083)
H17: at (1.059, -1.627, -0.324)
H18: at (0.898, 0.145, 1.473)
H19: at (-1.207, -1.204, 2.547)
H20: at (-1.148, 0.560, 2.626)
H21: at (-2.804, -1.102, 0.692)
H22: at (-3.247, 0.374, 1.525)
H23: at (-2.476, 1.175, -0.830)
H24: at (-1.167, 2.804, -1.741)
H25: at (-0.930, 1.387, -2.772)
H26: at (0.248, 2.705, -2.791)
H27: at (2.086, 1.198, -2.345)
H28: at (1.038, -0.222, -2.275)
H29: at (2.130, 0.149, -0.931)
H30: at (1.728, 3.141, -0.837)
H31: at (0.328, 3.204, 0.244)
H32: at (1.671, 2.111, 0.594)

Bonds of each atom but hydrogen, with their lengths:
C1: O2 1.406, H13 1.095, H14 1.095, H15 1.086
O2: C1 1.406, C3 1.413
C3: O2 1.413, C4 1.522, H16 1.100, H17 1.094
C4: C3 1.522, C5 1.537, C8 1.523, H18 1.092
C5: C4 1.537, C6 1.537, H19 1.088, H20 1.091
C6: C5 1.537, C7 1.505, H21 1.094, H22 1.090
C7: C6 1.505, C8 1.340, H23 1.081
C8: C4 1.523, C7 1.340, C9 1.512
C9: C8 1.512, C10 1.527, C11 1.530, C12 1.535
C10: C9 1.527, H24 1.090, H25 1.092, H26 1.091
C11: C9 1.530, H27 1.091, H28 1.092, H29 1.091
C12: C9 1.535, H30 1.091, H31 1.090, H32 1.090

Double bond: C7=C8